Geometry, computed (gas phase, Å, at the energy minimum)

34
C11H14BN3O5
C 1.3249 -1.7138 2.5654
C 1.0109 -1.8316 -2.3166
H -0.7087 2.5986 2.9399
H 1.7865 -2.6319 2.9015
C 1.1020 -1.4266 1.2375
O 1.3896 -2.1887 0.1457
H 1.0273 -2.8861 -2.5847
H 0.7756 2.4348 -1.3230
H 2.0184 -1.4141 -2.4521
O -2.8557 0.9323 -1.9673
C 0.3822 0.3293 3.1007
H 0.0729 -1.3632 -4.0817
C -1.9489 0.2456 -1.1318
O -0.6363 2.5244 3.8958
H -0.4367 -2.0572 -0.7791
H 0.5449 0.1681 5.5934
C 0.5239 -0.1306 -0.5845
C 0.5579 -1.6213 -0.8979
H -2.8174 1.8565 -1.7029
H 1.5167 0.2633 -0.8545
O 0.1316 1.0347 5.5305
C -0.2745 2.1011 -1.2184
H -2.1024 -0.8135 -1.3227
H 0.8457 0.7948 -3.1195
N 0.9503 -0.8165 3.4916
H -0.8723 0.6799 -3.5598
H -2.1514 0.4455 -0.0758
O -1.1420 2.8983 -0.9553
C 0.5168 -0.1995 0.9143
C -0.4978 0.6176 -1.4366
C -0.1058 0.2863 -2.8952
N 0.1576 0.6928 1.8126
B -0.0625 1.3470 4.2301
N -0.0234 -1.1564 -3.0993

Structure: O=C[C@@]1(CO)CNC[C@H]2Oc3cnc(B(O)O)nc3[C@@H]21

34
C11H14BN3O5
N -2.0309 1.5883 -2.1960
H 2.6335 -1.6507 0.2987
H 3.7182 -0.1397 1.6479
H 0.3739 -2.0176 -0.1307
O 3.4613 0.1976 0.7881
N -0.0789 -0.8667 3.2246
H -3.4558 1.6677 -0.6793
C -2.5302 1.2170 -1.0097
H 0.9378 1.5088 -5.4263
C -0.6441 -0.2129 -0.7765
H -1.9354 2.6824 -4.1524
C -0.0366 -1.0952 0.2828
O -1.1628 2.4771 -4.6912
O 0.5780 1.7745 2.0820
C 0.8666 1.1498 1.0902
H 1.0158 1.6654 0.1265
H -1.8351 -2.2277 0.6390
O 0.7607 1.1105 -4.5713
N -0.1366 0.1523 -1.9376
H 2.2556 -0.2815 -0.7519
H -0.7759 -2.7329 2.6641
C -1.8409 0.2819 -0.2658
H -2.0316 -1.5829 3.1026
H -0.3918 0.0928 3.3001
C -1.0819 -1.6861 2.5791
H 1.5291 -1.9302 2.4655
B -0.3951 1.5696 -4.0378
C -1.2995 -1.3973 1.1096
C 1.0894 -0.3595 1.0622
H 1.9057 -0.3079 3.0565
C -0.8766 1.0522 -2.6239
O -2.1541 -0.2231 0.9478
C 2.3918 -0.5826 0.2869
C 1.1764 -0.8934 2.4964

Structure: O=C[C@@]1(CO)CNC[C@H]2Oc3cnc(B(O)O)nc3[C@H]21

25
C9H12O4
O -0.1837 2.8096 0.9315
C 1.4624 -1.4665 0.0588
H -1.0312 0.3961 1.2442
O -2.5905 -2.5150 1.1155
O -3.3554 -1.2372 -0.5584
H 2.2748 -1.9632 0.5842
H 1.4723 3.0953 -1.6469
C 0.0953 -2.0083 0.4802
O 2.4661 0.5078 0.9609
H 2.6080 2.6297 -0.3813
H -0.9527 -1.3216 -1.2768
H -4.1849 -1.5978 -0.2206
C 1.6442 3.1001 -0.5698
C 0.5638 2.3157 0.1188
H 0.5172 0.7640 -1.3570
H 1.5987 -1.6257 -1.0154
C 0.4262 0.8473 -0.2670
H -1.7263 0.8303 -0.3040
H -0.0186 -1.9314 1.5623
H 0.0194 -3.0659 0.2316
C -1.0212 -1.2203 -0.1889
H 1.6472 4.1211 -0.2020
C -0.9222 0.2672 0.1660
C 1.5654 0.0166 0.3190
C -2.3744 -1.7477 0.2153

Structure: CC(=O)[C@@H]1C[C@H](C(=O)O)CCC1=O